# Calculated tautomeric equilibria (gas phase, 298.15 K, ±1.9 to 4 kJ/mol)

tautomer A	tautomer B	ΔH (A to B) (kJ/mol)	ΔG (A to B) (kJ/mol)
CC(O)=CC1=CC1=C(C)O	CC(=O)CC1=CC1C(C)=O	-79	-85
C=C(O)C=C1CC1=C(C)O	CC(=O)CC1=CC1C(C)=O	-57	-61
C=C(O)C1=C(C=C(C)O)C1	CC(=O)CC1=CC1C(C)=O	-45	-50
CC(=O)CC1=CC1=C(C)O	CC(=O)CC1=CC1C(C)=O	-88	-89
OC(=NC1=NN=CC1)c1ccc(C(F)F)n1C#Cc1cccnn1	O=C(Nc1ccn[nH]1)c1ccc(C(F)F)n1C#Cc1cccnn1	-91	-90
O=C(N=C1CC=NN1)c1ccc(C(F)F)n1C#Cc1cccnn1	O=C(Nc1ccn[nH]1)c1ccc(C(F)F)n1C#Cc1cccnn1	-55	-54
OC(=Nc1ccn[nH]1)c1ccc(C(F)F)n1C#Cc1cccnn1	O=C(Nc1ccn[nH]1)c1ccc(C(F)F)n1C#Cc1cccnn1	-39	-40
OC(=Nc1cc[nH]n1)c1ccc(C(F)F)n1C#Cc1cccnn1	O=C(Nc1ccn[nH]1)c1ccc(C(F)F)n1C#Cc1cccnn1	-27	-27
CS(=O)(=O)CC(O)=NCS	CS(=O)(=O)CC(=O)NCS	-52	-54
CS(=O)(=O)C=C(O)NCS	CS(=O)(=O)CC(=O)NCS	-59	-61
CSC1=CC(C(F)(F)F)C(=S)C=C1	CSc1ccc(S)c(C(F)(F)F)c1	-106	-106